Vibrations, calculated (isolated molecules, harmonic):

C#Cc1c(/N=C\[C@@H]2CS[C@@H]3CCC[C@@H]23)cc(CCP(C)C)nc1C, C20H27N2PS:

Frequencies (harmonic, cm-1): 15, 25, 34, 43, 45, 66, 71, 82, 95, 99, 112, 129, 142, 151, 176, 191, 202, 220, 231, 244, 258, 261, 265, 286, 312, 329, 374, 388, 413, 416, 439, 448, 478, 500, 516, 543, 573, 580, 612, 619, 633, 648, 660, 666, 703, 716, 720, 727, 734, 755, 790, 806, 822, 835, 869, 882, 894, 896, 902, 916, 942, 951, 962, 966, 979, 992, 1008, 1014, 1029, 1033, 1054, 1060, 1061, 1122, 1126, 1139, 1150, 1152, 1162, 1167, 1205, 1210, 1223, 1244, 1252, 1266, 1271, 1277, 1300, 1307, 1312, 1323, 1324, 1326, 1330, 1331, 1347, 1362, 1376, 1401, 1405, 1429, 1442, 1448, 1456, 1464, 1466, 1476, 1480, 1485, 1489, 1494, 1497, 1499, 1506, 1521, 1591, 1625, 1720, 2159, 2992, 3020, 3021, 3023, 3027, 3044, 3044, 3053, 3055, 3057, 3066, 3069, 3081, 3094, 3097, 3098, 3105, 3108, 3110, 3111, 3123, 3123, 3125, 3126, 3158, 3198, 3458
Zero-point energy: 268.5 kcal/mol
Entropy at 298.15 K (vibrations below 60 cm^-1 counted as 60): 713.1 J/(mol K)
Rotational constants (GHz): 0.238, 0.188, 0.129

C#Cc1c(NC(=O)[C@@H]2CCC[C@@H]2C(F)F)ccnc1OCC, C16H18F2N2O2:

Frequencies (harmonic, cm-1): 11, 27, 39, 54, 71, 77, 97, 101, 108, 114, 119, 152, 172, 203, 225, 230, 254, 263, 284, 316, 349, 353, 384, 416, 426, 467, 509, 556, 561, 572, 587, 603, 619, 636, 665, 676, 693, 751, 768, 776, 793, 818, 831, 856, 858, 864, 905, 912, 924, 966, 992, 994, 1034, 1042, 1046, 1092, 1100, 1106, 1115, 1140, 1148, 1181, 1181, 1187, 1204, 1213, 1220, 1253, 1278, 1292, 1300, 1303, 1315, 1330, 1338, 1345, 1357, 1364, 1386, 1406, 1418, 1424, 1449, 1463, 1493, 1494, 1495, 1498, 1507, 1516, 1529, 1556, 1630, 1644, 1754, 2156, 3048, 3052, 3053, 3063, 3070, 3077, 3082, 3100, 3107, 3114, 3131, 3133, 3141, 3142, 3183, 3272, 3458, 3574
Zero-point energy: 201.7 kcal/mol
Entropy at 298.15 K (vibrations below 60 cm^-1 counted as 60): 637.0 J/(mol K)
Rotational constants (GHz): 0.649, 0.117, 0.115